Bond strengths (computed, gas phase, 298.15 K, some bonds left out, ±0.03 eV)

O=C(Oc1cccnc1)C(=Cc1ccon1)n1nccn1:

| bond | radicals formed | bond dissociation enthalpy (eV) |
| --- | --- | --- |
| C-O | O=[C]C(=Cc1ccon1)n1nccn1 + [O]c1cccnc1 | 3.336 |
| C-O | [O]C(=O)C(=Cc1ccon1)n1nccn1 + [c]1cccnc1 | 4.403 |
| C-C | O=[C]Oc1cccnc1 + [C](=Cc1ccon1)n1nccn1 | 4.430 |
| C-H | O=C(Oc1cc[c]nc1)C(=Cc1ccon1)n1nccn1 + [H] | 4.693 |
| C-H | O=C(Oc1[c]nccc1)C(=Cc1ccon1)n1nccn1 + [H] | 4.698 |
| C-H | O=C(Oc1cccnc1)C(=[C]c1ccon1)n1nccn1 + [H] | 4.866 |
| C-H | O=C(Oc1c[c]cnc1)C(=Cc1ccon1)n1nccn1 + [H] | 4.910 |
| C-H | O=C(Oc1[c]ccnc1)C(=Cc1ccon1)n1nccn1 + [H] | 4.920 |
| C-H | O=C(Oc1cccnc1)C(=Cc1c[c]on1)n1nccn1 + [H] | 5.177 |
| C-H | O=C(Oc1cccnc1)C(=Cc1ccon1)n1n[c]cn1 + [H] | 5.196 |
| C-H | O=C(Oc1cccnc1)C(=Cc1[c]con1)n1nccn1 + [H] | 5.298 |
| C-C | [CH]=C(C(=O)Oc1cccnc1)n1nccn1 + [c]1ccon1 | 5.495 |

OCc1cnc(O)cn1:

| bond | radicals formed | bond dissociation enthalpy (eV) |
| --- | --- | --- |
| C-H | O[CH]c1cnc(O)cn1 + [H] | 3.453 |
| C-O | [OH] + [CH2]c1cnc(O)cn1 | 3.587 |
| O-H | [O]c1cnc(CO)cn1 + [H] | 4.106 |
| C-C | [CH2]O + Oc1cn[c]cn1 | 4.266 |
| O-H | [O]Cc1cnc(O)cn1 + [H] | 4.585 |
| C-H | OCc1[c]nc(O)cn1 + [H] | 4.696 |
| C-H | OCc1cnc(O)[c]n1 + [H] | 4.723 |
| C-O | OCc1cn[c]cn1 + [OH] | 4.965 |